Computed reaction thermochemistry (gas phase, 298.15 K, ±0.7 kcal/mol):

reaction	heat of reaction (kcal/mol)
C[Si](C)(C)OC=CCF + C=CC=C (1,3-butadiene) = C[Si](C)(C)OC1CC=CCC1CF	-40.7
C[Si](C)(C)OC=CCF + Br (hydrogen bromide) = C[Si](C)(C)OC(Br)CCF	-18.6
C[Si](C)(C)OC=CCF + Br (hydrogen bromide) = C[Si](C)(C)OCC(Br)CF	-14.2
C[Si](C)(C)OC=CCF + C (methane) = CC=CO[Si](C)(C)C + CF (fluoromethane)	4.9
C[Si](C)(C)OC=CCN + O (water) = C[Si](C)(C)OCC(O)CN	-10.6
C[Si](C)(C)OC=CCN + O (water) = C[Si](C)(C)OC(O)CCN	-20.2
C[Si](C)(C)OC=CCN + C (methane) = C=CO[Si](C)(C)C + CCN (ethylamine)	4.0
C[Si](C)(C)OC=CCN + C (methane) = CC=CO[Si](C)(C)C + CN (methylamine)	3.7
C[Si](C)(C)OC=CCO + BrBr (bromine) = C[Si](C)(C)OC(Br)C(Br)CO	-30.5
C[Si](C)(C)OC=CCO + C (methane) = C=CO[Si](C)(C)C + CCO (ethanol)	4.2
C[Si](C)(C)OC=CCO + [H][H] (hydrogen) = C[Si](C)(C)OCCCO	-27.7
C[Si](C)(C)OC=CCO + ClCl (chlorine) = C[Si](C)(C)OC=CC(O)Cl + Cl (hydrogen chloride)	-34.8
C[Si](C)(C)OC=CCc1ccccc1 + O[N+](=O)[O-] (nitric acid) = C[Si](C)(C)OC=CCc1ccccc1[N+](=O)[O-] + O (water)	-29.7
C[Si](C)(C)OC=CCc1ccccc1 + Cl (hydrogen chloride) = C[Si](C)(C)OCC(Cl)Cc1ccccc1	-13.8
C[Si](C)(C)OC=CCc1ccccc1 + ClCl (chlorine) = C[Si](C)(C)OC=CC(Cl)c1ccccc1 + Cl (hydrogen chloride)	-29.3
C[Si](C)(C)OC=CCc1ccccc1 + C=CC=C (1,3-butadiene) = C[Si](C)(C)OC1CC=CCC1Cc1ccccc1	-40.3
C[Si](C)(C)OC=CCl + Br (hydrogen bromide) = C[Si](C)(C)OCC(Cl)Br	-12.4
C[Si](C)(C)OC=CCl + C=CC=C (1,3-butadiene) = C[Si](C)(C)OC1CC=CCC1Cl	-42.5
C[Si](C)(C)OC=CCl + O (water) = C[Si](C)(C)OC(O)CCl	-17.7
C[Si](C)(C)OC=CCl + [H][H] (hydrogen) = C[Si](C)(C)OCCCl	-27.6
C[Si](C)(C)OC=CN + [H][H] (hydrogen) = C[Si](C)(C)OCCN	-22.3
C[Si](C)(C)OC=CN + Br (hydrogen bromide) = C[Si](C)(C)OC(Br)CN	-14.2
C[Si](C)(C)OC=CN + C=CC=C (1,3-butadiene) = C[Si](C)(C)OC1CC=CCC1N	-37.7
C[Si](C)(C)OC=CN + Cl (hydrogen chloride) = C[Si](C)(C)OCC(N)Cl	-14.0
C[Si](C)(C)OC=CO + Cl (hydrogen chloride) = C[Si](C)(C)OCC(O)Cl	-13.9
C[Si](C)(C)OC=CO + BrBr (bromine) = C[Si](C)(C)OC(Br)C(O)Br	-29.7
C[Si](C)(C)OC=CO + O (water) = C[Si](C)(C)OC(O)CO	-14.8
C[Si](C)(C)OC=CO + Br (hydrogen bromide) = C[Si](C)(C)OC(Br)CO	-15.6
C[Si](C)(C)OC=COC(F)(F)F + Cl (hydrogen chloride) = C[Si](C)(C)OCC(Cl)OC(F)(F)F	-14.0
C[Si](C)(C)OC=COC(F)(F)F + ClCl (chlorine) = C[Si](C)(CCl)OC=COC(F)(F)F + Cl (hydrogen chloride)	-24.2
C[Si](C)(C)OC=COC(F)(F)F + Br (hydrogen bromide) = C[Si](C)(C)OCC(Br)OC(F)(F)F	-14.6
C[Si](C)(C)OC=COC(F)(F)F + [H][H] (hydrogen) = C[Si](C)(C)OCCOC(F)(F)F	-28.7
C[Si](C)(C)OC=COc1ccccc1 + ClCl (chlorine) = C[Si](C)(CCl)OC=COc1ccccc1 + Cl (hydrogen chloride)	-24.1
C[Si](C)(C)OC=COc1ccccc1 + O (water) = C[Si](C)(C)OC(O)COc1ccccc1	-15.3
C[Si](C)(C)OC=COc1ccccc1 + [H][H] (hydrogen) = C[Si](C)(C)OCCOc1ccccc1	-26.7
C[Si](C)(C)OC=COc1ccccc1 + ClCl (chlorine) = C[Si](C)(C)OC=COc1ccccc1Cl + Cl (hydrogen chloride)	-26.7
C[Si](C)(C)OC=CS(C)(=O)=O + Cl (hydrogen chloride) = C[Si](C)(C)OCC(Cl)S(C)(=O)=O	-7.9
C[Si](C)(C)OC=CS(C)(=O)=O + O (water) = C[Si](C)(C)OCC(O)S(C)(=O)=O	-8.5
C[Si](C)(C)OC=CS(C)(=O)=O + [H][H] (hydrogen) = C[Si](C)(C)OCCS(C)(=O)=O	-27.1
C[Si](C)(C)OC=CS(C)(=O)=O + BrBr (bromine) = C[Si](C)(C)OC(Br)C(Br)S(C)(=O)=O	-23.6
C[Si](C)(C)OC=C[N+](=O)[O-] + Br (hydrogen bromide) = C[Si](C)(C)OC(Br)C[N+](=O)[O-]	-16.3
C[Si](C)(C)OC=C[N+](=O)[O-] + Cl (hydrogen chloride) = C[Si](C)(C)OC(Cl)C[N+](=O)[O-]	-14.7
C[Si](C)(C)OC=C[N+](=O)[O-] + C=CC=C (1,3-butadiene) = C[Si](C)(C)OC1CC=CCC1[N+](=O)[O-]	-41.9
C[Si](C)(C)OC=C[N+](=O)[O-] + ClCl (chlorine) = C[Si](C)(CCl)OC=C[N+](=O)[O-] + Cl (hydrogen chloride)	-24.0
C[Si](C)(C)OC=Cc1ccc(C#N)cc1 + O[N+](=O)[O-] (nitric acid) = C[Si](C)(C)OC=Cc1ccc(C#N)c([N+](=O)[O-])c1 + O (water)	-25.0
C[Si](C)(C)OC=Cc1ccc(C#N)cc1 + Cl (hydrogen chloride) = C[Si](C)(C)OC(Cl)Cc1ccc(C#N)cc1	-13.6
C[Si](C)(C)OC=Cc1ccc(C#N)cc1 + C=CC=C (1,3-butadiene) = C[Si](C)(C)OC1CC=CCC1c1ccc(C#N)cc1	-37.0
C[Si](C)(C)OC=Cc1ccc(C#N)cc1 + Br (hydrogen bromide) = C[Si](C)(C)OCC(Br)c1ccc(C#N)cc1	-10.9